# Reaction enthalpies from bond strengths (computed, gas phase, 298.15 K, bond dissociation enthalpies in kJ/mol, ±2 kJ/mol)

C=CC1CCC=C1OC(C)=O + N -> CN + C=CC1CCC=C1OC=O: ΔH 79 kJ/mol
  broken: C-C in C=CC1CCC=C1OC(C)=O 394, N-H in N 449
  formed: C-N in CN 352, C-H in C=CC1CCC=C1OC=O 412

C=CC1CCC=C1c1ccc(C(F)(F)F)cc1 + ClCl -> Cl + C=CC1CCC=C1c1ccc(C(F)(F)F)cc1Cl: ΔH -115 kJ/mol
  broken: H-C in C=CC1CCC=C1c1ccc(C(F)(F)F)cc1 471, Cl-Cl in ClCl 242
  formed: H-Cl in Cl 431, C-Cl in C=CC1CCC=C1c1ccc(C(F)(F)F)cc1Cl 397

C=CC1CCC=C1c1cccs1 + Cl -> Clc1cccs1 + C=CC1C=CCC1: ΔH 76 kJ/mol
  broken: C-C in C=CC1CCC=C1c1cccs1 532, Cl-H in Cl 431
  formed: C-Cl in Clc1cccs1 409, C-H in C=CC1C=CCC1 478

C=CCC1CCC=C1NC(C)=O + C -> CC(=O)NC1=CCCC1C + C=CC: ΔH 11 kJ/mol
  broken: C-C in C=CCC1CCC=C1NC(C)=O 255, C-H in C 438
  formed: C-C in CC(=O)NC1=CCCC1C 316, C-H in C=CC 366